Computed positions (Å) and forces (eV/Å, ±0.009), one bond to hydrogen stretched or pressed. Atoms in the order of the SMILES, hydrogens last

molecule                        bond    relaxed length (Å)  length (Å)  force on H, away from its neighbour (eV/Å)  energy above the relaxed shape (eV)
C=C[C@H](C#N)OC/C=C/[C@@H]1CO1  C2–H15  1.082               1.406       -4.735                                      1.038

C=C[C@H](C#N)OC/C=C/[C@@H]1CO1:

atom x y z Fx Fy Fz
C1 -3.402 1.972 0.862 0.047 0.107 0.452
C2 -2.212 1.867 1.445 0.405 0.943 3.864
C3 -0.977 1.389 0.734 0.158 0.031 0.304
C4 0.107 2.395 0.863 0.021 0.036 0.003
N5 0.975 3.155 0.949 -0.017 -0.027 -0.010
O6 -1.266 1.129 -0.612 -0.080 0.035 0.022
C7 -0.153 0.621 -1.353 0.021 -0.031 -0.033
C8 0.348 -0.679 -0.814 -0.044 0.022 -0.013
C9 1.599 -0.848 -0.387 0.068 0.007 0.026
C10 2.122 -2.132 0.128 -0.026 0.008 -0.034
C11 2.277 -3.301 -0.747 0.006 -0.003 -0.041
O12 1.201 -3.218 0.186 -0.020 -0.013 0.017
H13 -4.257 2.308 1.428 -0.024 -0.001 -0.022
H14 -3.537 1.724 -0.179 0.071 -0.021 -0.041
H15 -2.028 2.192 2.801 -0.578 -1.102 -4.569
H16 -0.605 0.484 1.231 -0.015 0.007 -0.004
H17 -0.540 0.502 -2.363 0.001 0.008 0.024
H18 0.651 1.363 -1.373 -0.004 0.003 0.004
H19 -0.349 -1.507 -0.767 -0.001 -0.007 0.001
H20 2.298 -0.017 -0.403 -0.019 -0.011 -0.002
H21 2.779 -2.065 0.987 0.020 0.004 0.025
H22 1.985 -3.206 -1.785 0.012 0.001 0.022
H23 3.026 -4.048 -0.517 0.000 0.004 0.001